Computed conformers of C[C@H]1Cc2cnncc2[C@@H]1O[C@H]1CCC[C@H]2NCC[C@@H]21 (isolated molecules, atoms numbered as in the SMILES, hydrogens last, ±0.4 kJ/mol)

conformer	shape	energy above the lowest (kJ/mol)
1	C9-C10-O11-C12 72°; C10-O11-C12-C13 79°; O11 on C12 equatorial; N17 on C16 equatorial; C19 on C20 equatorial	0.00
2	C9-C10-O11-C12 94°; C10-O11-C12-C13 81°; O11 on C12 equatorial; N17 on C16 equatorial; C19 on C20 equatorial	0.23
3	C9-C10-O11-C12 134°; C10-O11-C12-C13 157°; O11 on C12 equatorial; N17 on C16 equatorial; C19 on C20 equatorial	3.44
4	C9-C10-O11-C12 143°; C10-O11-C12-C13 69°; O11 on C12 equatorial; N17 on C16 equatorial; C19 on C20 equatorial	4.80